Enthalpies of isomers, computed (gas phase, 298.15 K, ±0.014 eV)

C7H11NO:

isomer: enthalpy above the lowest of these (eV)
CCO[C@@H]1CC[C@H]1C#N: 1.202
N#C[C@@H]1CCCOCC1: 0.589
NC(=O)[C@@]12CCC[C@@H]1C2: 0.000
O/N=C/[C@@H]1[C@H]2CCC[C@@H]12: 2.246
CC(C)c1coc(N)c1: 0.408

C4H9N:

C[C@@H]1CCN1: 0.456
C[C@@H]1N[C@H]1C: 0.407
C=C[C@@H](C)N: 0.063
CC/C=N/C: 0.000